Tautomeric equilibria (computed, isolated molecules, 298.15 K, ±3 kJ/mol)

tautomer A: tautomer B | ΔH (A to B) (kJ/mol) | ΔG (A to B) (kJ/mol)
- COC(=O)c1nc2ccc(C3CC3)cc2[nH]1: COC(O)=C1N=c2ccc(C3CC3)cc2=N1 | 120 | 121
- COC(=O)c1nc2ccc(C3CC3)cc2[nH]1: COC(=O)c1nc2cc(C3CC3)ccc2[nH]1 | 2 | 1
- COC(=O)c1nc2ccc(C3CC3)cc2[nH]1: COC(=O)C1N=c2ccc(C3CC3)cc2=N1 | 139 | 138
- COC(=O)c1nc2ccc(CN)cc2[nH]1: COC(=O)c1nc2cc(CN)ccc2[nH]1 | 0 | 0
- COC(=O)c1nc2ccc(CN)cc2[nH]1: COC(=O)C1N=c2ccc(CN)cc2=N1 | 138 | 137
- COC(=O)c1nc2ccc(CN)cc2[nH]1: COC(O)=C1N=c2ccc(CN)cc2=N1 | 116 | 119
- COC(=O)c1nc2ccc(CO)cc2[nH]1: COC(=O)c1nc2cc(CO)ccc2[nH]1 | -1 | -1
- COC(=O)c1nc2ccc(CO)cc2[nH]1: COC(O)=C1N=c2ccc(CO)cc2=N1 | 115 | 118
- COC(=O)c1nc2ccc(CO)cc2[nH]1: COC(=O)C1N=c2ccc(CO)cc2=N1 | 141 | 140
- COC(=O)c1nc2ccc(N(C)C)cc2[nH]1: COC(=O)c1nc2cc(N(C)C)ccc2[nH]1 | 3 | 3
- COC(=O)c1nc2ccc(N(C)C)cc2[nH]1: COC(O)=C1N=c2ccc(N(C)C)cc2=N1 | 114 | 116
- COC(=O)c1nc2ccc(N(C)C)cc2[nH]1: COC(=O)C1N=c2ccc(N(C)C)cc2=N1 | 128 | 127
- COC(=O)c1nc2ccc(NC(C)=O)cc2[nH]1: C=C(O)Nc1ccc2nc(C(=O)OC)[nH]c2c1 | 105 | 108
- COC(=O)c1nc2ccc(NC(C)=O)cc2[nH]1: COC(=O)C1=NC2=CC=C(NC(C)=O)CC2=N1 | 147 | 145
- COC(=O)c1nc2ccc(NC(C)=O)cc2[nH]1: COC(=O)c1nc2cc(NC(C)=O)ccc2[nH]1 | 6 | 6
- COC(=O)c1nc2ccc(NC(C)=O)cc2[nH]1: COC(=O)c1nc2ccc(N=C(C)O)cc2[nH]1 | 44 | 47
- COC(=O)c1nc2ccc(OC)cc2[nH]1: COC(=O)C1N=c2ccc(OC)cc2=N1 | 128 | 127
- COC(=O)c1nc2ccc(OC)cc2[nH]1: COC(O)=C1N=c2ccc(OC)cc2=N1 | 112 | 115
- COC(=O)c1nc2ccc(OC)cc2[nH]1: COC(=O)c1nc2cc(OC)ccc2[nH]1 | 1 | 1
- COC(=O)c1nc2ccc(S)cc2[nH]1: COC(=O)C1N=C2C=CC(=S)C=C2N1 | 130 | 132
- COC(=O)c1nc2ccc(S)cc2[nH]1: COC(=O)c1nc2c([nH]1)=CCC(=S)C=2 | 129 | 128
- COC(=O)c1nc2ccc(S)cc2[nH]1: COC(=O)C1N=C2C=CC(=S)CC2=N1 | 162 | 162
- COC(=O)c1nc2ccc(S)cc2[nH]1: COC(=O)c1nc2c([nH]1)=CC(=S)CC=2 | 121 | 121
- COc1ccc2nc(C(=O)O)[nH]c2c1: COc1ccc2c(c1)=NC(=C(O)O)N=2 | 110 | 111
- COc1ccc2nc(C(=O)O)[nH]c2c1: COc1ccc2c(c1)=NC(C(=O)O)N=2 | 139 | 137
- COc1ccc2nc(C(=O)O)[nH]c2c1: COc1ccc2[nH]c(C(=O)O)nc2c1 | 1 | 1
- COc1ccc2nc(C(C)(C)C)[nH]c2c1: COc1ccc2[nH]c(C(C)(C)C)nc2c1 | 0 | 0
- COc1ccc2nc(C(F)(F)F)[nH]c2c1: COc1ccc2[nH]c(C(F)(F)F)nc2c1 | 0 | 0
- COc1ccc2nc(C(N)=O)[nH]c2c1: COc1ccc2nc(C(=N)O)[nH]c2c1 | 50 | 53
- COc1ccc2nc(C(N)=O)[nH]c2c1: COc1ccc2c(c1)=NC(C(=N)O)N=2 | 194 | 194
- COc1ccc2nc(C(N)=O)[nH]c2c1: COc1ccc2[nH]c(C(N)=O)nc2c1 | 1 | 1
- COc1ccc2nc(C(N)=O)[nH]c2c1: COc1ccc2c(c1)=NC(=C(N)O)N=2 | 96 | 98
- COc1ccc2nc(C)[nH]c2c1: COc1ccc2[nH]c(C)nc2c1 | -1 | -1
- COc1ccc2nc(C)[nH]c2c1: C=C1Nc2ccc(OC)cc2N1 | 88 | 88